Computed bond lengths and angles (isolated molecules, atoms numbered as in the SMILES, hydrogens last)

**C=C[C@@H](S/C=C\Cl)C(=O)OC**

{"bond": "C1=C2", "length_angstrom": 1.331}
{"bond": "C2-C3", "length_angstrom": 1.493}
{"bond": "C3-S4", "length_angstrom": 1.831}
{"bond": "S4-C5", "length_angstrom": 1.744}
{"bond": "C5=C6", "length_angstrom": 1.332}
{"bond": "C6-Cl7", "length_angstrom": 1.722}
{"bond": "C3-C8", "length_angstrom": 1.511}
{"bond": "C8=O9", "length_angstrom": 1.206}
{"bond": "C8-O10", "length_angstrom": 1.335}
{"bond": "O10-C11", "length_angstrom": 1.434}

{"angle": "C1-C2-C3", "value_degrees": 122.7}
{"angle": "C2-C3-S4", "value_degrees": 112.9}
{"angle": "C2-C3-C8", "value_degrees": 112.3}
{"angle": "S4-C3-C8", "value_degrees": 108.4}
{"angle": "C3-S4-C5", "value_degrees": 100.5}
{"angle": "S4-C5-C6", "value_degrees": 123.1}
{"angle": "C5-C6-Cl7", "value_degrees": 122.3}
{"angle": "C3-C8-O9", "value_degrees": 124.3}
{"angle": "C3-C8-O10", "value_degrees": 111.5}
{"angle": "O9-C8-O10", "value_degrees": 124.2}
{"angle": "C8-O10-C11", "value_degrees": 114.5}

**C=C[C@@H](S/C=C/Cl)C(C)(C)C**

{"bond": "C1=C2", "length_angstrom": 1.333}
{"bond": "C2-C3", "length_angstrom": 1.494}
{"bond": "C3-S4", "length_angstrom": 1.839}
{"bond": "S4-C5", "length_angstrom": 1.748}
{"bond": "C5=C6", "length_angstrom": 1.332}
{"bond": "C6-Cl7", "length_angstrom": 1.726}
{"bond": "C3-C8", "length_angstrom": 1.547}
{"bond": "C8-C9", "length_angstrom": 1.528}
{"bond": "C8-C10", "length_angstrom": 1.528}
{"bond": "C8-C11", "length_angstrom": 1.529}

{"angle": "C1-C2-C3", "value_degrees": 123.6}
{"angle": "C2-C3-S4", "value_degrees": 108.5}
{"angle": "C2-C3-C8", "value_degrees": 114.5}
{"angle": "S4-C3-C8", "value_degrees": 110.0}
{"angle": "C3-S4-C5", "value_degrees": 99.3}
{"angle": "S4-C5-C6", "value_degrees": 120.7}
{"angle": "C5-C6-Cl7", "value_degrees": 121.8}
{"angle": "C3-C8-C9", "value_degrees": 112.0}
{"angle": "C3-C8-C10", "value_degrees": 109.7}
{"angle": "C3-C8-C11", "value_degrees": 107.7}
{"angle": "C9-C8-C10", "value_degrees": 109.4}
{"angle": "C9-C8-C11", "value_degrees": 109.3}
{"angle": "C10-C8-C11", "value_degrees": 108.6}

**C=C[C@@H](S/C=C\Cl)C(C)(C)C**

{"bond": "C1=C2", "length_angstrom": 1.333}
{"bond": "C2-C3", "length_angstrom": 1.493}
{"bond": "C3-S4", "length_angstrom": 1.836}
{"bond": "S4-C5", "length_angstrom": 1.738}
{"bond": "C5=C6", "length_angstrom": 1.333}
{"bond": "C6-Cl7", "length_angstrom": 1.722}
{"bond": "C3-C8", "length_angstrom": 1.549}
{"bond": "C8-C9", "length_angstrom": 1.528}
{"bond": "C8-C10", "length_angstrom": 1.528}
{"bond": "C8-C11", "length_angstrom": 1.529}

{"angle": "C1-C2-C3", "value_degrees": 123.6}
{"angle": "C2-C3-S4", "value_degrees": 109.1}
{"angle": "C2-C3-C8", "value_degrees": 114.4}
{"angle": "S4-C3-C8", "value_degrees": 109.6}
{"angle": "C3-S4-C5", "value_degrees": 99.1}
{"angle": "S4-C5-C6", "value_degrees": 124.1}
{"angle": "C5-C6-Cl7", "value_degrees": 122.2}
{"angle": "C3-C8-C9", "value_degrees": 112.0}
{"angle": "C3-C8-C10", "value_degrees": 109.7}
{"angle": "C3-C8-C11", "value_degrees": 107.8}
{"angle": "C9-C8-C10", "value_degrees": 109.5}
{"angle": "C9-C8-C11", "value_degrees": 109.2}
{"angle": "C10-C8-C11", "value_degrees": 108.5}

**C=C[C@@H](S/C=C/Cl)C(C)C**

{"bond": "C1=C2", "length_angstrom": 1.333}
{"bond": "C2-C3", "length_angstrom": 1.492}
{"bond": "C3-S4", "length_angstrom": 1.835}
{"bond": "S4-C5", "length_angstrom": 1.748}
{"bond": "C5=C6", "length_angstrom": 1.332}
{"bond": "C6-Cl7", "length_angstrom": 1.726}
{"bond": "C3-C8", "length_angstrom": 1.536}
{"bond": "C8-C9", "length_angstrom": 1.524}
{"bond": "C8-C10", "length_angstrom": 1.526}

{"angle": "C1-C2-C3", "value_degrees": 124.1}
{"angle": "C2-C3-S4", "value_degrees": 108.9}
{"angle": "C2-C3-C8", "value_degrees": 112.8}
{"angle": "S4-C3-C8", "value_degrees": 108.0}
{"angle": "C3-S4-C5", "value_degrees": 100.4}
{"angle": "S4-C5-C6", "value_degrees": 120.5}
{"angle": "C5-C6-Cl7", "value_degrees": 121.8}
{"angle": "C3-C8-C9", "value_degrees": 111.9}
{"angle": "C3-C8-C10", "value_degrees": 110.0}
{"angle": "C9-C8-C10", "value_degrees": 109.9}